Acidities of Oc1cccc(OCCc2ccccc2)c1 (calculated, gas phase, 298.15 K, from a machine-learned potential, ±0.03 eV)

ion formed: atom | deprotonation enthalpy (eV)
- [O-]c1cccc(OCCc2ccccc2)c1: O | 15.015